Conformers, calculated (gas phase, atoms numbered as in the SMILES, hydrogens last, from a machine-learned potential, ±0.4 kJ/mol)

**COC(=O)[C@H]1C[C@]1(F)C(=O)OCNC#N**

conformer	shape	ΔE (kJ/mol)
1	C1-O2-C3-O4 -1°; O2-C3-C5-C6 172°; C6-C7-C9-O10 -31°; C7-C9-O11-C12 -178°; C9-O11-C12-N13 -68°	0.0
2	C1-O2-C3-O4 3°; O2-C3-C5-C6 -13°; C6-C7-C9-O10 -32°; C7-C9-O11-C12 -179°; C9-O11-C12-N13 -69°	4.8
3	C1-O2-C3-O4 0°; O2-C3-C5-C6 173°; C6-C7-C9-O10 -30°; C7-C9-O11-C12 180°; C9-O11-C12-N13 -173°	10.2
4	C1-O2-C3-O4 0°; O2-C3-C5-C6 175°; C6-C7-C9-O10 -34°; C7-C9-O11-C12 -180°; C9-O11-C12-N13 179°	10.7

**COC(=O)[C@H]1C[C@@]1(F)C(=O)OCNC#N**

conformer	shape	ΔE (kJ/mol)
1	C1-O2-C3-O4 -1°; O2-C3-C5-C6 146°; C6-C7-C9-O10 -26°; C7-C9-O11-C12 -173°; C9-O11-C12-N13 71°	0.0
2	C1-O2-C3-O4 1°; O2-C3-C5-C6 134°; C6-C7-C9-O10 154°; C7-C9-O11-C12 170°; C9-O11-C12-N13 -79°	10.7
3	C1-O2-C3-O4 -1°; O2-C3-C5-C6 146°; C6-C7-C9-O10 -37°; C7-C9-O11-C12 -172°; C9-O11-C12-N13 168°	16.0

**CC(=O)[C@H](O[C@H]1CS[C@H]1C(F)(F)F)C(=O)[C@H](C(=O)O)[N+](=O)[O-]**

conformer	shape	ΔE (kJ/mol)
1	C1-C2-C4-O5 166°; C2-C4-O5-C6 67°; C4-O5-C6-C7 126°; S8-C9-C10-F11 178°; C2-C4-C14-O15 -76°	0.0
2	C1-C2-C4-O5 165°; C2-C4-O5-C6 81°; C4-O5-C6-C7 71°; S8-C9-C10-F11 56°; C2-C4-C14-O15 -73°	4.2
3	C1-C2-C4-O5 167°; C2-C4-O5-C6 68°; C4-O5-C6-C7 128°; S8-C9-C10-F11 -63°; C2-C4-C14-O15 -69°	6.1
4	C1-C2-C4-O5 -38°; C2-C4-O5-C6 164°; C4-O5-C6-C7 167°; S8-C9-C10-F11 177°; C2-C4-C14-O15 -115°	9.5

**CC(=O)[C@H](O[C@H]1CS[C@H]1C(F)(F)F)C(=O)[C@@H](C(=O)O)[N+](=O)[O-]**

conformer	shape	ΔE (kJ/mol)
1	C1-C2-C4-O5 -174°; C2-C4-O5-C6 73°; C4-O5-C6-C7 70°; S8-C9-C10-F11 54°; C2-C4-C14-O15 -44°	0.0
2	C1-C2-C4-O5 161°; C2-C4-O5-C6 77°; C4-O5-C6-C7 121°; S8-C9-C10-F11 175°; C2-C4-C14-O15 -70°	3.7
3	C1-C2-C4-O5 172°; C2-C4-O5-C6 73°; C4-O5-C6-C7 125°; S8-C9-C10-F11 175°; C2-C4-C14-O15 -57°	5.6
4	C1-C2-C4-O5 8°; C2-C4-O5-C6 168°; C4-O5-C6-C7 98°; S8-C9-C10-F11 57°; C2-C4-C14-O15 102°	5.8

**CC(=O)[C@H](O[C@H]1CS[C@@H]1C(F)(F)F)C(=O)[C@@H](C(=O)O)[N+](=O)[O-]**

conformer	shape	ΔE (kJ/mol)
1	C1-C2-C4-O5 -171°; C2-C4-O5-C6 97°; C4-O5-C6-C7 173°; S8-C9-C10-F11 -56°; C2-C4-C14-O15 -51°	0.0
2	C1-C2-C4-O5 3°; C2-C4-O5-C6 161°; C4-O5-C6-C7 89°; S8-C9-C10-F11 -56°; C2-C4-C14-O15 100°	2.3
3	C1-C2-C4-O5 -170°; C2-C4-O5-C6 95°; C4-O5-C6-C7 173°; S8-C9-C10-F11 -174°; C2-C4-C14-O15 -61°	3.5
4	C1-C2-C4-O5 7°; C2-C4-O5-C6 173°; C4-O5-C6-C7 131°; S8-C9-C10-F11 69°; C2-C4-C14-O15 109°	5.8
5	C1-C2-C4-O5 171°; C2-C4-O5-C6 99°; C4-O5-C6-C7 176°; S8-C9-C10-F11 -56°; C2-C4-C14-O15 -73°	6.4

**CC(=O)[C@H](O[C@@H]1CS[C@H]1C(F)(F)F)C(=O)[C@H](C(=O)O)[N+](=O)[O-]**

conformer	shape	ΔE (kJ/mol)
1	C1-C2-C4-O5 -166°; C2-C4-O5-C6 72°; C4-O5-C6-C7 179°; S8-C9-C10-F11 180°; C2-C4-C14-O15 -49°	0.0
2	C1-C2-C4-O5 -169°; C2-C4-O5-C6 74°; C4-O5-C6-C7 -170°; S8-C9-C10-F11 -61°; C2-C4-C14-O15 -49°	0.1
3	C1-C2-C4-O5 168°; C2-C4-O5-C6 71°; C4-O5-C6-C7 -127°; S8-C9-C10-F11 -67°; C2-C4-C14-O15 -74°	0.4
4	C1-C2-C4-O5 -7°; C2-C4-O5-C6 142°; C4-O5-C6-C7 -169°; S8-C9-C10-F11 56°; C2-C4-C14-O15 124°	6.0
5	C1-C2-C4-O5 18°; C2-C4-O5-C6 136°; C4-O5-C6-C7 -173°; S8-C9-C10-F11 56°; C2-C4-C14-O15 135°	9.0